**Calculated conformers (gas phase, atoms numbered as in the SMILES, hydrogens last, ±0.004 eV)**

C=C(/C=C/c1ccc([N+](=O)[O-])cc1)C1CCC1

| conformer | shape | relative energy (eV) |
| --- | --- | --- |
| 1 | C1-C2-C3-C4 176°; C3-C4-C5-C6 171°; C7-C8-N9-O10 0°; C1-C2-C14-C15 113° | 0.000 |
| 2 | C1-C2-C3-C4 -36°; C3-C4-C5-C6 166°; C7-C8-N9-O10 0°; C1-C2-C14-C15 11° | 0.118 |
| 3 | C1-C2-C3-C4 -179°; C3-C4-C5-C6 6°; C7-C8-N9-O10 179°; C1-C2-C14-C15 124° | 0.125 |
| 4 | C1-C2-C3-C4 36°; C3-C4-C5-C6 -164°; C7-C8-N9-O10 0°; C1-C2-C14-C15 123° | 0.133 |

C=C(/C=C\c1ccc([N+](=O)[O-])cc1)C1CCC1

| conformer | shape | relative energy (eV) |
| --- | --- | --- |
| 1 | C1-C2-C3-C4 47°; C3-C4-C5-C6 -143°; C7-C8-N9-O10 0°; C1-C2-C14-C15 -119° | 0.000 |
| 2 | C1-C2-C3-C4 58°; C3-C4-C5-C6 -144°; C7-C8-N9-O10 0°; C1-C2-C14-C15 127° | 0.006 |
| 3 | C1-C2-C3-C4 148°; C3-C4-C5-C6 -37°; C7-C8-N9-O10 -179°; C1-C2-C14-C15 -48° | 0.018 |

C=C(/C=C/c1ccc([N+](=O)[O-])cc1)CC(C)=O

| conformer | shape | relative energy (eV) |
| --- | --- | --- |
| 1 | C1-C2-C3-C4 180°; C3-C4-C5-C6 -12°; C7-C8-N9-O10 -1°; C1-C2-C14-C15 -113°; C2-C14-C15-C16 54° | 0.000 |
| 2 | C1-C2-C3-C4 -179°; C3-C4-C5-C6 -168°; C7-C8-N9-O10 -1°; C1-C2-C14-C15 107°; C2-C14-C15-C16 171° | 0.075 |
| 3 | C1-C2-C3-C4 179°; C3-C4-C5-C6 172°; C7-C8-N9-O10 0°; C1-C2-C14-C15 108°; C2-C14-C15-C16 168° | 0.076 |
| 4 | C1-C2-C3-C4 -176°; C3-C4-C5-C6 -167°; C7-C8-N9-O10 1°; C1-C2-C14-C15 -13°; C2-C14-C15-C16 -83° | 0.093 |
| 5 | C1-C2-C3-C4 -178°; C3-C4-C5-C6 10°; C7-C8-N9-O10 178°; C1-C2-C14-C15 80°; C2-C14-C15-C16 70° | 0.099 |

C=C(/C=C/c1ccc([N+](=O)[O-])cc1)CCO

| conformer | shape | relative energy (eV) |
| --- | --- | --- |
| 1 | C1-C2-C3-C4 -180°; C3-C4-C5-C6 -7°; C7-C8-N9-O10 179°; C1-C2-C14-C15 -98°; C2-C14-C15-O16 64° | 0.000 |
| 2 | C1-C2-C3-C4 177°; C3-C4-C5-C6 174°; C7-C8-N9-O10 179°; C1-C2-C14-C15 102°; C2-C14-C15-O16 174° | 0.045 |
| 3 | C1-C2-C3-C4 -179°; C3-C4-C5-C6 171°; C7-C8-N9-O10 1°; C1-C2-C14-C15 -13°; C2-C14-C15-O16 -67° | 0.050 |
| 4 | C1-C2-C3-C4 179°; C3-C4-C5-C6 6°; C7-C8-N9-O10 -1°; C1-C2-C14-C15 101°; C2-C14-C15-O16 173° | 0.050 |
| 5 | C1-C2-C3-C4 -178°; C3-C4-C5-C6 -172°; C7-C8-N9-O10 0°; C1-C2-C14-C15 -3°; C2-C14-C15-O16 70° | 0.078 |

C=C(/C=C\c1ccccc1)B(O)O

| conformer | shape | relative energy (eV) |
| --- | --- | --- |
| 1 | C1-C2-C3-C4 148°; C3-C4-C5-C6 -36°; C1-C2-B11-O12 -26°; C2-B11-O12-H23 176°; C2-B11-O13-H24 8° | 0.000 |
| 2 | C1-C2-C3-C4 155°; C3-C4-C5-C6 138°; C1-C2-B11-O12 -39°; C2-B11-O12-H23 -7°; C2-B11-O13-H24 -180° | 0.081 |
| 3 | C1-C2-C3-C4 154°; C3-C4-C5-C6 141°; C1-C2-B11-O12 -36°; C2-B11-O12-H23 -7°; C2-B11-O13-H24 7° | 0.105 |

C=C(/C=C\c1ccccc1)CC

| conformer | shape | relative energy (eV) |
| --- | --- | --- |
| 1 | C1-C2-C3-C4 159°; C3-C4-C5-C6 133°; C1-C2-C11-C12 116° | 0.000 |
| 2 | C1-C2-C3-C4 -46°; C3-C4-C5-C6 -43°; C1-C2-C11-C12 116° | 0.011 |
| 3 | C1-C2-C3-C4 49°; C3-C4-C5-C6 40°; C1-C2-C11-C12 1° | 0.024 |
| 4 | C1-C2-C3-C4 179°; C3-C4-C5-C6 92°; C1-C2-C11-C12 1° | 0.028 |
| 5 | C1-C2-C3-C4 48°; C3-C4-C5-C6 -140°; C1-C2-C11-C12 109° | 0.046 |